**Calculated bond lengths and angles of C[Si](C)(CNC(=O)[C@H]1CC[C@@H]2CNCS[C@@H]2C1)c1ccccc1 (gas phase, atoms numbered as in the SMILES, hydrogens last)**

bond	length (Å)
C1-Si2	1.866
Si2-C3	1.861
Si2-C4	1.891
C4-N5	1.458
N5-C6	1.355
C6=O7	1.223
C6-C8	1.517
C8-C9	1.533
C9-C10	1.524
C10-C11	1.525
C11-C12	1.532
C12-N13	1.458
N13-C14	1.438
C14-S15	1.828
S15-C16	1.824
C16-C17	1.525
Si2-C18	1.875
C18:C19	1.402
C19:C20	1.391
C20:C21	1.391
C21:C22	1.390
C22:C23	1.392
C17-C8	1.526
C23:C18	1.401
C16-C11	1.532
C1-H24	1.091
C1-H25	1.091
C1-H26	1.091
C3-H27	1.091
C3-H28	1.090
C3-H29	1.090
C4-H30	1.090
C4-H31	1.092
N5-H32	1.005
C8-H33	1.094
C9-H34	1.094
C9-H35	1.093
C10-H36	1.093
C10-H37	1.093
C11-H38	1.098
C12-H39	1.091
C12-H40	1.094
N13-H41	1.012
C14-H42	1.091
C14-H43	1.087
C16-H44	1.093
C17-H45	1.092
C17-H46	1.092
C19-H47	1.084
C20-H48	1.081
C21-H49	1.081
C22-H50	1.081
C23-H51	1.083

angle	value (degrees)
C1-Si2-C3	111.6
C1-Si2-C4	109.4
C1-Si2-C18	110.5
C3-Si2-C4	109.4
C3-Si2-C18	109.9
C4-Si2-C18	105.9
Si2-C4-N5	111.1
C4-N5-C6	121.9
N5-C6-O7	122.6
N5-C6-C8	115.1
O7-C6-C8	122.3
C6-C8-C9	108.8
C6-C8-C17	110.1
C9-C8-C17	110.4